**Geometry, calculated (gas phase, Å, at the energy minimum)**

COCC=C=Cc1ccco1, C9H10O2

Rotational constants (GHz): 3.827, 0.398, 0.375

21
C9H10O2
C -3.7822 -0.7721 -0.1032
H 4.8593 -0.3844 -1.8289
H -3.0992 -1.6048 0.0786
H -2.0680 1.1093 -0.3300
C 2.0284 -0.2518 -0.3874
H 4.5774 1.8012 -0.2156
O 2.9366 -0.8397 -1.2183
C -0.2303 -0.5263 0.5001
H -1.3021 -0.3891 2.2689
O -3.5785 0.2802 0.8159
C -1.2174 -0.0823 1.2315
H -4.8055 -1.1113 0.0254
H 2.0500 1.5535 0.8241
C 3.8637 1.0195 -0.4037
C 0.7617 -0.9457 -0.2526
C 2.5480 0.8922 0.1378
H 0.6569 -1.8670 -0.8127
C -2.2879 0.8417 0.7084
H -2.3125 1.7511 1.3068
C 4.0441 -0.0518 -1.2144
H -3.6428 -0.4225 -1.1307

CC(=O)OCNC(=O)CC=O, C6H9NO4

Rotational constants (GHz): 1.756, 0.560, 0.493

20
C6H9NO4
H 0.1609 3.3793 -2.2851
O -0.1464 -0.7318 3.9220
H 0.8947 -1.8633 1.9060
H -0.4911 -2.9739 1.9577
O -0.3300 0.9460 -1.5879
C 0.8662 1.5504 -1.4548
H 0.4406 -0.7745 -2.4139
C 0.7240 3.0394 -1.4195
H 0.1641 3.3212 -0.5298
H 1.7063 3.4963 -1.3992
O 1.9026 0.9389 -1.3626
O -1.9723 -1.4074 0.3578
H 1.1152 -1.0003 -0.1517
H -1.8885 -1.0254 2.9500
C -0.7980 -1.1634 3.0047
N 0.1421 -1.0595 -0.3949
C -0.1893 -1.9296 1.8517
C -0.2601 -0.4885 -1.6357
H -1.2694 -0.8117 -1.8573
C -0.7716 -1.4422 0.5424

ClCCCCCC1CC1, C8H15Cl

Rotational constants (GHz): 4.080, 0.371, 0.360

24
C8H15Cl
C -1.6190 0.9452 -1.9013
H -1.3743 1.3221 0.1988
H -0.8721 1.6733 -2.2235
H 2.8179 0.5358 1.3758
H 3.0293 -2.2906 2.6333
H -0.4130 -1.3583 1.3542
C -2.9988 1.5433 -2.0675
H 0.3673 0.1685 1.7190
C 0.0561 -0.1771 -0.3814
H -2.0819 -0.2383 -0.1715
H 3.8496 -0.8288 0.7529
H 1.8127 -2.2337 0.4665
H 0.1142 -1.0167 -1.0810
H 2.0089 -0.9140 3.2472
C 0.3744 -0.6751 1.0221
H -3.7720 0.8726 -1.7012
C 2.9513 -0.5316 1.2716
C -1.3144 0.4751 -0.4875
H -1.5514 0.0955 -2.5877
H -3.2048 1.7960 -3.1030
Cl -3.1786 3.0670 -1.1420
C 2.4614 -1.4040 2.3975
H 0.8261 0.5351 -0.6908
C 1.7111 -1.3612 1.0997

C(=N\c1cc2ccccc2c2cncnc12)/C1CCCCC1, C19H19N3

Rotational constants (GHz): 0.613, 0.138, 0.115

41
C19H19N3
H 0.0045 5.5446 -1.4655
H -1.0457 3.3034 -1.1565
C -1.4905 -3.3171 1.3544
H 2.8234 1.4571 -1.3192
H -2.6350 -1.0391 -0.9419
C 2.8203 3.5638 -1.8319
N 2.1277 -3.0259 2.2256
C 0.8795 -3.4535 2.1833
C -0.1238 -2.8504 1.4040
C 0.7863 2.1701 -1.2962
H 0.6210 1.9250 -2.3484
H 2.4503 2.5312 0.0190
C -3.2747 -4.8177 2.0133
C 0.5544 4.6419 -1.7352
C 0.2885 1.0218 -0.4871
H 0.6568 -4.3208 2.7912
C -1.9613 -4.4123 2.1054
H -3.6183 -5.6596 2.5971
C 2.2859 2.3679 -1.0516
C -1.9383 -1.5266 -0.2722
C 0.2876 -1.7334 0.6494
C -0.6630 -1.0544 -0.2036
H 0.1134 3.6463 0.1210
H -1.2937 -4.9473 2.7647
H 3.8829 3.6974 -1.6249
C 2.0473 4.8333 -1.4916
H -4.4080 -2.5420 -0.2320
H 0.3846 4.4731 -2.8027
C 0.0164 3.4489 -0.9521
C -2.3894 -2.6371 0.5047
H 0.4277 1.0926 0.5966
C -3.7292 -3.0699 0.4245
C -4.1671 -4.1426 1.1655
H 3.4225 -1.5962 1.4896
H 2.2109 5.0814 -0.4384
N 1.5654 -1.2896 0.6891
H 2.7280 3.3628 -2.9032
H -5.1960 -4.4660 1.0972
N -0.2727 0.0147 -1.0257
C 2.4003 -1.9498 1.4618
H 2.4211 5.6739 -2.0777

CC(=O)O[C@H]1CCC[C@H](CO)C1, C9H16O3

Rotational constants (GHz): 1.495, 0.550, 0.469

28
C9H16O3
O -0.8207 -1.2509 -0.4899
H 3.0308 1.6014 0.5066
H 1.5356 0.9116 -1.3619
H -0.3656 -0.3225 -2.2698
H -2.6039 -2.7199 0.7630
C -1.2036 1.1136 -0.9011
C 0.3259 1.7480 0.9911
C -1.8537 -1.9012 -1.0514
O 3.3824 -0.3998 0.9427
H 4.2886 -0.2254 1.1991
H 0.8266 -0.3096 1.3330
C -0.3282 -0.0914 -1.2066
H 1.6840 -0.7874 -0.9264
H 0.3727 2.0142 2.0494
C 1.1025 0.1153 -0.7469
C -1.1199 1.5100 0.5688
C 2.6264 0.7906 1.1242
C 1.1925 0.5207 0.7221
O -2.3710 -1.5768 -2.0902
H -1.7184 2.4045 0.7449
H -2.2295 0.9009 -1.1989
C -2.2657 -3.0731 -0.2093
H 2.6595 1.1119 2.1700
H -0.8517 1.9403 -1.5246
H -1.5477 0.7144 1.1832
H -3.0644 -3.6110 -0.7069
H 0.7292 2.5991 0.4303
H -1.4129 -3.7277 -0.0443

CC(=O)O[C@H]1CCC[C@@H](CO)C1, C9H16O3

Rotational constants (GHz): 1.684, 0.478, 0.401

28
C9H16O3
H -0.1642 -0.9808 4.9701
H -2.8367 -0.5913 -1.4746
H -1.2423 1.2867 -1.1230
C 0.4010 0.4239 -2.1916
C 1.4933 1.1369 -1.4023
C -0.5736 -0.4417 -0.0521
O -2.3409 0.2002 -3.3288
H 0.1839 0.9522 -3.1192
C 1.7848 0.4152 -0.0898
C -1.9668 -0.4489 -2.1233
H 2.4051 1.2101 -1.9953
C 0.0428 -0.3037 2.9693
H -2.7613 1.0306 -3.0991
H -1.6095 -1.4359 -2.4197
H 2.5358 0.9488 0.4932
O 0.8552 -0.4689 1.9106
H 0.1534 1.2585 1.0357
C -0.8716 0.2813 -1.3640
H 1.1734 2.1610 -1.1893
H 0.7487 -0.5774 -2.4685
C 0.4989 -1.1401 4.1276
C 0.5150 0.2776 0.7231
H 1.5189 -0.8726 4.3947
H 0.4976 -2.1900 3.8421
H -1.4717 -0.5132 0.5624
H -0.2281 -1.4581 -0.2667
H 2.1768 -0.5842 -0.2951
O -0.9177 0.4240 2.9734